Conformers, computed (isolated molecules, atoms numbered as in the SMILES, hydrogens last, machine-learned potential, ±0.4 kJ/mol)

c1occ(C2CC2)c1C1CC1:

conformer,shape,relative energy (kJ/mol)
1,C3-C4-C5-C6 -26°; C4-C8-C9-C10 -85°,0.0
2,C3-C4-C5-C6 93°; C4-C8-C9-C10 84°,8.5

O=CCc1cccc(C(F)(F)F)c1:

conformer,shape,relative energy (kJ/mol)
1,O1-C2-C3-C4 -122°; C2-C3-C4-C5 74°; C7-C8-C9-F10 -27°,0.0
2,O1-C2-C3-C4 -118°; C2-C3-C4-C5 74°; C7-C8-C9-F10 27°,0.0
3,O1-C2-C3-C4 126°; C2-C3-C4-C5 100°; C7-C8-C9-F10 30°,1.0
4,O1-C2-C3-C4 127°; C2-C3-C4-C5 100°; C7-C8-C9-F10 93°,1.1

NC(=O)/C=C/O/N=C/c1ccsn1:

conformer,shape,relative energy (kJ/mol)
1,H14-N1-C2-O3 171°; N1-C2-C4-C5 -180°; C4-C5-O6-N7 -179°; C5-O6-N7-C8 178°; N7-C8-C9-C10 -1°,0.0
2,H14-N1-C2-O3 -1°; N1-C2-C4-C5 -180°; C4-C5-O6-N7 0°; C5-O6-N7-C8 -180°; N7-C8-C9-C10 0°,0.6
3,H14-N1-C2-O3 152°; N1-C2-C4-C5 -20°; C4-C5-O6-N7 179°; C5-O6-N7-C8 -180°; N7-C8-C9-C10 -1°,8.6
4,H14-N1-C2-O3 -10°; N1-C2-C4-C5 25°; C4-C5-O6-N7 4°; C5-O6-N7-C8 -177°; N7-C8-C9-C10 0°,9.3

C[Si](C)(C)/C=C\OCC(F)(F)F:

conformer,shape,relative energy (kJ/mol)
1,C1-Si2-C5-C6 180°; C5-C6-O7-C8 -165°; C6-O7-C8-C9 88°; O7-C8-C9-F10 -62°,0.0
2,C1-Si2-C5-C6 -178°; C5-C6-O7-C8 164°; C6-O7-C8-C9 175°; O7-C8-C9-F10 179°,3.0

CC(C)(C)N(CN)C(=O)O:

conformer,shape,relative energy (kJ/mol)
1,C1-C2-N5-C6 10°; C2-N5-C6-N7 88°; N5-C6-N7-H22 -58°; C2-N5-C8-O9 8°; N5-C8-O10-H24 -178°,0.0
2,C1-C2-N5-C6 132°; C2-N5-C6-N7 78°; N5-C6-N7-H22 75°; C2-N5-C8-O9 11°; N5-C8-O10-H24 -178°,3.1
3,C1-C2-N5-C6 109°; C2-N5-C6-N7 -89°; N5-C6-N7-H22 -62°; C2-N5-C8-O9 167°; N5-C8-O10-H24 180°,4.1
4,C1-C2-N5-C6 -35°; C2-N5-C6-N7 131°; N5-C6-N7-H22 -66°; C2-N5-C8-O9 4°; N5-C8-O10-H24 13°; hydrogen bond O10-H···N7 1.81 Å,14.9

COC(=O)c1cc(N(C)C)no1:

conformer,shape,relative energy (kJ/mol)
1,C1-O2-C3-O4 0°; O2-C3-C5-C6 178°; C6-C7-N8-C9 -172°,0.0
2,C1-O2-C3-O4 0°; O2-C3-C5-C6 -1°; C6-C7-N8-C9 34°,2.3